## Calculated conformers (isolated molecules, atoms numbered as in the SMILES, hydrogens last, ±0.1 kcal/mol)

### C[Si](C)(C)C(O)(O)CCN

conformer: shape | energy above the lowest (kcal/mol)
1: C1-Si2-C5-O6 -180°; Si2-C5-O6-H20 -161°; Si2-C5-O7-H21 -71°; Si2-C5-C8-C9 -178°; C5-C8-C9-N10 -65°; hydrogen bond O6-H···N10 1.90 Å | 0.00
2: C1-Si2-C5-O6 60°; Si2-C5-O6-H20 62°; Si2-C5-O7-H21 165°; Si2-C5-C8-C9 166°; C5-C8-C9-N10 44°; hydrogen bond O7-H···N10 1.97 Å | 1.43
3: C1-Si2-C5-O6 -172°; Si2-C5-O6-H20 94°; Si2-C5-O7-H21 158°; Si2-C5-C8-C9 -62°; C5-C8-C9-N10 -62°; hydrogen bond O6-H···N10 1.90 Å | 2.98
4: C1-Si2-C5-O6 -168°; Si2-C5-O6-H20 -175°; Si2-C5-O7-H21 55°; Si2-C5-C8-C9 -53°; C5-C8-C9-N10 -64° | 4.56
5: C1-Si2-C5-O6 -166°; Si2-C5-O6-H20 -177°; Si2-C5-O7-H21 55°; Si2-C5-C8-C9 -59°; C5-C8-C9-N10 -172° | 4.70

### CC(C)[C@]1(CO)CC[C@H](C(F)(F)F)[C@H](N)O1

1: C1-C2-C4-C5 -174°; C2-C4-C5-O6 58°; C4-C5-O6-H26 179°; C8-C9-C10-F11 -67°; C9-C14-N15-H33 177°; C2 on C4 equatorial; C5 on C4 axial; C10 on C9 axial; N15 on C14 equatorial | 0.00
2: C1-C2-C4-C5 68°; C2-C4-C5-O6 81°; C4-C5-O6-H26 -175°; C8-C9-C10-F11 176°; C9-C14-N15-H33 -65°; C2 on C4 equatorial; C5 on C4 axial; C10 on C9 axial; N15 on C14 equatorial | 0.64
3: C1-C2-C4-C5 -51°; C2-C4-C5-O6 85°; C4-C5-O6-H26 -178°; C8-C9-C10-F11 56°; C9-C14-N15-H33 -65°; C2 on C4 equatorial; C5 on C4 axial; C10 on C9 axial; N15 on C14 equatorial | 1.09
4: C1-C2-C4-C5 -79°; C2-C4-C5-O6 171°; C4-C5-O6-H26 -51°; C8-C9-C10-F11 -172°; C9-C14-N15-H33 -56°; C2 on C4 axial; C5 on C4 equatorial; C10 on C9 equatorial; N15 on C14 axial; hydrogen bond O6-H···O16 2.16 Å | 1.22
5: C1-C2-C4-C5 -51°; C2-C4-C5-O6 -171°; C4-C5-O6-H26 -175°; C8-C9-C10-F11 -55°; C9-C14-N15-H33 -61° | 1.86

### CC(C)[C@]1(CO)CC[C@@H](C(F)(F)F)[C@H](N)O1

1: C1-C2-C4-C5 63°; C2-C4-C5-O6 61°; C4-C5-O6-H26 36°; C8-C9-C10-F11 74°; C9-C14-N15-H33 -62°; C2 on C4 equatorial; C5 on C4 axial; C10 on C9 equatorial; N15 on C14 equatorial; hydrogen bond O6-H···O16 2.21 Å | 0.00
2: C1-C2-C4-C5 -61°; C2-C4-C5-O6 75°; C4-C5-O6-H26 20°; C8-C9-C10-F11 -45°; C9-C14-N15-H33 -62°; C2 on C4 equatorial; C5 on C4 axial; C10 on C9 equatorial; N15 on C14 equatorial; hydrogen bond O6-H···O16 2.11 Å | 0.79
3: C1-C2-C4-C5 -172°; C2-C4-C5-O6 -55°; C4-C5-O6-H26 -173°; C8-C9-C10-F11 -165°; C9-C14-N15-H33 -61°; C2 on C4 equatorial; C5 on C4 axial; C10 on C9 equatorial; N15 on C14 equatorial | 1.62
4: C1-C2-C4-C5 -170°; C2-C4-C5-O6 -52°; C4-C5-O6-H26 -84°; C8-C9-C10-F11 -165°; C9-C14-N15-H33 -61°; C2 on C4 equatorial; C5 on C4 axial; C10 on C9 equatorial; N15 on C14 equatorial | 2.40
5: C1-C2-C4-C5 -173°; C2-C4-C5-O6 -54°; C4-C5-O6-H26 -171°; C8-C9-C10-F11 65°; C9-C14-N15-H33 -175°; C2 on C4 equatorial; C5 on C4 axial; C10 on C9 equatorial; N15 on C14 equatorial | 3.77

### C#Cc1ccc2c(N(C)C)c[nH]c2c1

conformer: shape; energy above the lowest (kcal/mol)
1: C6-C7-N8-C9 169°; 0.00
2: C6-C7-N8-C9 -63°; 2.02

### CCCc1cccc(CF)c1

conformer: shape | energy above the lowest (kcal/mol)
1: C1-C2-C3-C4 -180°; C2-C3-C4-C5 -90°; C7-C8-C9-F10 -180° | 0.00
2: C1-C2-C3-C4 -64°; C2-C3-C4-C5 -74°; C7-C8-C9-F10 -2° | 0.07
3: C1-C2-C3-C4 64°; C2-C3-C4-C5 -105°; C7-C8-C9-F10 27° | 0.07
4: C1-C2-C3-C4 179°; C2-C3-C4-C5 -89°; C7-C8-C9-F10 -1° | 0.07
5: C1-C2-C3-C4 -64°; C2-C3-C4-C5 -75°; C7-C8-C9-F10 178° | 0.08

### ClCSSCC1CC1

1: Cl1-C2-S3-S4 -75°; C2-S3-S4-C5 92°; S3-S4-C5-C6 172°; S4-C5-C6-C7 80° | 0.00
2: Cl1-C2-S3-S4 -76°; C2-S3-S4-C5 92°; S3-S4-C5-C6 65°; S4-C5-C6-C7 150° | 0.07
3: Cl1-C2-S3-S4 -75°; C2-S3-S4-C5 91°; S3-S4-C5-C6 178°; S4-C5-C6-C7 -147° | 0.21
4: Cl1-C2-S3-S4 -69°; C2-S3-S4-C5 -91°; S3-S4-C5-C6 72°; S4-C5-C6-C7 -163° | 0.66
5: Cl1-C2-S3-S4 177°; C2-S3-S4-C5 -91°; S3-S4-C5-C6 70°; S4-C5-C6-C7 -161° | 0.93